## Bond lengths and angles (computed, isolated molecules, atoms numbered as in the SMILES, hydrogens last)

### CS(=O)(=O)CBr

bond,length (Å)
C1-S2,1.763
S2=O3,1.433
S2=O4,1.429
S2-C5,1.785
C5-Br6,1.921
C1-H7,1.087
C1-H8,1.085
C1-H9,1.086
C5-H10,1.086
C5-H11,1.085

angle,value (degrees)
C1-S2-O3,108.6
C1-S2-O4,108.7
C1-S2-C5,104.4
O3-S2-O4,120.7
O3-S2-C5,104.5
O4-S2-C5,108.8
S2-C5-Br6,113.6

### CS(=O)(=O)CC(F)(F)F

bond,length (Å)
C1-S2,1.763
S2=O3,1.428
S2=O4,1.431
S2-C5,1.792
C5-C6,1.510
C6-F7,1.340
C6-F8,1.338
C6-F9,1.325
C1-H10,1.084
C1-H11,1.086
C1-H12,1.088
C5-H13,1.088
C5-H14,1.089

angle,value (degrees)
C1-S2-O3,108.7
C1-S2-O4,108.0
C1-S2-C5,105.0
O3-S2-O4,120.9
O3-S2-C5,108.5
O4-S2-C5,104.6
S2-C5-C6,117.0
C5-C6-F7,111.9
C5-C6-F8,109.3
C5-C6-F9,112.8
F7-C6-F8,107.1
F7-C6-F9,107.9
F8-C6-F9,107.7

### CS(=O)(=O)CC(F)F

bond,length (Å)
C1-S2,1.762
S2=O3,1.431
S2=O4,1.434
S2-C5,1.783
C5-C6,1.507
C6-F7,1.355
C6-F8,1.361
C1-H9,1.085
C1-H10,1.086
C1-H11,1.088
C5-H12,1.088
C5-H13,1.089
C6-H14,1.087

angle,value (degrees)
C1-S2-O3,108.1
C1-S2-O4,108.4
C1-S2-C5,105.2
O3-S2-O4,120.6
O3-S2-C5,106.6
O4-S2-C5,106.9
S2-C5-C6,113.6
C5-C6-F7,108.8
C5-C6-F8,110.0
F7-C6-F8,107.0

### CS(=O)(=O)CC1CC1

bond,length (Å)
C1-S2,1.767
S2=O3,1.434
S2=O4,1.435
S2-C5,1.779
C5-C6,1.500
C6-C7,1.502
C7-C8,1.502
C8-C6,1.504
C1-H9,1.085
C1-H10,1.088
C1-H11,1.086
C5-H12,1.092
C5-H13,1.091
C6-H14,1.080
C7-H15,1.078
C7-H16,1.080
C8-H17,1.079
C8-H18,1.081

angle,value (degrees)
C1-S2-O3,107.9
C1-S2-O4,107.8
C1-S2-C5,104.6
O3-S2-O4,120.1
O3-S2-C5,107.5
O4-S2-C5,107.8
S2-C5-C6,113.5
C5-C6-C7,118.5
C5-C6-C8,119.7
C7-C6-C8,60.0
C6-C7-C8,60.1
C7-C8-C6,59.9

### CS(=O)(=O)COC(F)(F)F

bond,length (Å)
C1-S2,1.761
S2=O3,1.431
S2=O4,1.427
S2-C5,1.789
C5-O6,1.419
O6-C7,1.348
C7-F8,1.315
C7-F9,1.332
C7-F10,1.336
C1-H11,1.086
C1-H12,1.088
C1-H13,1.086
C5-H14,1.088
C5-H15,1.090

angle,value (degrees)
C1-S2-O3,109.5
C1-S2-O4,108.6
C1-S2-C5,103.2
O3-S2-O4,121.1
O3-S2-C5,104.7
O4-S2-C5,108.3
S2-C5-O6,107.9
C5-O6-C7,114.8
O6-C7-F8,108.0
O6-C7-F9,112.2
O6-C7-F10,111.9
F8-C7-F9,109.0
F8-C7-F10,108.8
F9-C7-F10,106.9

### CS(=O)(=O)CS(C)(=O)=O

bond,length (Å)
C1-S2,1.758
S2=O3,1.434
S2=O4,1.431
S2-C5,1.789
C5-S6,1.790
S6-C7,1.759
S6=O8,1.431
S6=O9,1.434
C1-H10,1.088
C1-H11,1.085
C1-H12,1.086
C5-H13,1.090
C5-H14,1.090
C7-H15,1.085
C7-H16,1.088
C7-H17,1.086

angle,value (degrees)
C1-S2-O3,108.9
C1-S2-O4,108.8
C1-S2-C5,104.9
O3-S2-O4,120.1
O3-S2-C5,107.8
O4-S2-C5,105.3
S2-C5-S6,117.9
C5-S6-C7,104.8
C5-S6-O8,105.3
C5-S6-O9,107.8
C7-S6-O8,108.8
C7-S6-O9,108.9
O8-S6-O9,120.1